Computed vibrations (isolated molecules, harmonic)

Cc1n[nH]cc1S(=O)(=O)N[C@H]1CCC[C@H](OC(F)(F)F)C1, C11H16F3N3O3S:

Harmonic vibrations (cm^-1): 22, 22, 46, 56, 64, 75, 106, 114, 129, 151, 184, 210, 231, 264, 273, 289, 293, 328, 336, 372, 404, 433, 453, 462, 478, 489, 498, 519, 551, 601, 610, 631, 643, 664, 681, 697, 699, 719, 817, 853, 854, 866, 895, 897, 929, 936, 949, 1007, 1009, 1033, 1064, 1071, 1072, 1079, 1083, 1114, 1124, 1159, 1176, 1178, 1189, 1221, 1231, 1258, 1278, 1304, 1309, 1317, 1329, 1348, 1361, 1370, 1385, 1389, 1397, 1402, 1413, 1418, 1433, 1443, 1485, 1489, 1493, 1498, 1499, 1501, 1510, 1513, 1585, 3034, 3036, 3043, 3046, 3050, 3063, 3078, 3080, 3094, 3103, 3112, 3114, 3153, 3280, 3545, 3682
Zero-point energy: 758.7 kJ/mol
Entropy at 298.15 K (vibrations below 60 cm^-1 counted as 60): 603.2 J/(mol K)
Rotational constants (GHz): 0.366, 0.281, 0.199

Cc1n[nH]nc1[C@H](N[C@H]1CC[C@H](S)[C@@H]([N+](=O)[O-])C1)C(N)=O, C11H18N6O3S:

Harmonic vibrations (cm^-1): 18, 22, 35, 41, 52, 57, 85, 86, 118, 125, 155, 167, 186, 244, 253, 267, 273, 274, 280, 303, 351, 362, 371, 397, 423, 452, 467, 489, 518, 526, 530, 591, 652, 666, 697, 714, 731, 743, 752, 776, 804, 824, 852, 877, 886, 919, 950, 960, 987, 1007, 1013, 1023, 1065, 1072, 1074, 1112, 1114, 1132, 1158, 1170, 1185, 1187, 1199, 1235, 1254, 1263, 1275, 1287, 1308, 1313, 1321, 1344, 1350, 1374, 1380, 1387, 1390, 1392, 1406, 1420, 1420, 1468, 1484, 1489, 1494, 1498, 1504, 1516, 1549, 1566, 1608, 1629, 1769, 2706, 2984, 3017, 3026, 3035, 3041, 3055, 3087, 3090, 3094, 3100, 3112, 3124, 3152, 3487, 3599, 3684, 3738
Zero-point energy: 823.3 kJ/mol
Entropy at 298.15 K (vibrations below 60 cm^-1 counted as 60): 634.2 J/(mol K)
Rotational constants (GHz): 0.479, 0.155, 0.134

Cc1n[nH]nc1CNc1ccnc(C(F)(F)F)c1, C10H10F3N5:

Harmonic vibrations (cm^-1): 19, 20, 36, 53, 72, 91, 133, 135, 201, 215, 227, 255, 298, 324, 333, 387, 410, 418, 463, 493, 520, 544, 580, 595, 668, 674, 696, 699, 713, 769, 771, 818, 842, 869, 958, 989, 992, 1004, 1023, 1034, 1072, 1099, 1129, 1147, 1191, 1196, 1206, 1208, 1252, 1260, 1271, 1306, 1333, 1354, 1374, 1404, 1422, 1471, 1490, 1494, 1496, 1504, 1524, 1547, 1565, 1576, 1624, 1662, 2984, 3024, 3048, 3111, 3151, 3177, 3195, 3234, 3626, 3686
Zero-point energy: 542.9 kJ/mol
Entropy at 298.15 K (vibrations below 60 cm^-1 counted as 60): 542.9 J/(mol K)
Rotational constants (GHz): 0.914, 0.169, 0.147

Cc1n[nH]nc1S(C)(=O)=O, C4H7N3O2S:

Harmonic vibrations (cm^-1): 19, 89, 131, 161, 212, 248, 263, 319, 351, 371, 449, 514, 559, 572, 693, 708, 727, 786, 977, 981, 994, 1027, 1074, 1145, 1185, 1194, 1265, 1340, 1354, 1383, 1420, 1427, 1457, 1464, 1487, 1489, 1513, 1554, 3064, 3064, 3137, 3162, 3170, 3183, 3671
Zero-point energy: 331.1 kJ/mol
Entropy at 298.15 K (vibrations below 60 cm^-1 counted as 60): 409.1 J/(mol K)
Rotational constants (GHz): 2.034, 1.005, 0.788

Cc1n[nH]nc1S[C@]1([C@@H](N)C(F)(F)F)CCCSCC1, C11H17F3N4S2:

Harmonic vibrations (cm^-1): 24, 35, 58, 66, 74, 79, 112, 124, 151, 186, 202, 213, 226, 245, 252, 271, 273, 292, 301, 316, 341, 367, 391, 420, 436, 452, 475, 524, 532, 544, 575, 586, 644, 667, 696, 705, 715, 731, 735, 758, 831, 840, 853, 907, 937, 947, 967, 986, 1020, 1030, 1050, 1069, 1071, 1103, 1120, 1135, 1150, 1162, 1183, 1192, 1208, 1218, 1242, 1248, 1262, 1279, 1291, 1302, 1316, 1328, 1338, 1369, 1371, 1397, 1402, 1412, 1416, 1425, 1467, 1470, 1483, 1487, 1488, 1494, 1504, 1511, 1548, 1661, 3022, 3036, 3036, 3039, 3056, 3070, 3073, 3083, 3084, 3096, 3114, 3124, 3133, 3153, 3520, 3609, 3670
Zero-point energy: 766.8 kJ/mol
Entropy at 298.15 K (vibrations below 60 cm^-1 counted as 60): 608.1 J/(mol K)
Rotational constants (GHz): 0.371, 0.245, 0.175